## Conformers, calculated (gas phase, atoms numbered as in the SMILES, hydrogens last, ±0.004 eV)

### c1ccc(S[C@@H]2CCCN[C@]34CCCS[C@@H]3CN[C@@H]24)nc1

conformer  shape                                                                                                                                  relative energy (eV)
1          C3-C4-S5-C6 177°; C4-S5-C6-C7 -156°; N10 on C11 axial; C19 on C11 equatorial; C17 on C16 equatorial; hydrogen bond N18-H···N20 2.28 Å  0.000
2          C3-C4-S5-C6 175°; C4-S5-C6-C7 -156°; N10 on C11 axial; C19 on C11 equatorial; C17 on C16 equatorial; hydrogen bond N18-H···N20 2.26 Å  0.013
3          C3-C4-S5-C6 -178°; C4-S5-C6-C7 -151°                                                                                                   0.061
4          C3-C4-S5-C6 170°; C4-S5-C6-C7 -69°                                                                                                     0.077

### C=C[C@@H](OC/C=C/CO)C(N)=O

conformer  shape                                                                                                                    relative energy (eV)
1          C1-C2-C3-O4 4°; C2-C3-O4-C5 -152°; C3-O4-C5-C6 -52°; O4-C5-C6-C7 111°; C6-C7-C8-O9 23°; hydrogen bond O9-H···O12 2.10 Å  0.000
2          C1-C2-C3-O4 4°; C2-C3-O4-C5 -158°; C3-O4-C5-C6 -173°; O4-C5-C6-C7 0°; C6-C7-C8-O9 -7°                                    0.073
3          C1-C2-C3-O4 4°; C2-C3-O4-C5 -158°; C3-O4-C5-C6 -178°; O4-C5-C6-C7 124°; C6-C7-C8-O9 5°                                   0.077
4          C1-C2-C3-O4 4°; C2-C3-O4-C5 -157°; C3-O4-C5-C6 -175°; O4-C5-C6-C7 123°; C6-C7-C8-O9 -124°                                0.114
5          C1-C2-C3-O4 5°; C2-C3-O4-C5 -153°; C3-O4-C5-C6 84°; O4-C5-C6-C7 123°; C6-C7-C8-O9 123°                                   0.118

### C=C[C@@H](OC/C=C\CO)C(N)=O

conformer  shape                                                                                                                     relative energy (eV)
1          C1-C2-C3-O4 3°; C2-C3-O4-C5 -159°; C3-O4-C5-C6 -83°; O4-C5-C6-C7 116°; C6-C7-C8-O9 -28°; hydrogen bond O9-H···O12 1.91 Å  0.000
2          C1-C2-C3-O4 3°; C2-C3-O4-C5 -160°; C3-O4-C5-C6 -177°; O4-C5-C6-C7 117°; C6-C7-C8-O9 118°                                  0.116
3          C1-C2-C3-O4 3°; C2-C3-O4-C5 -161°; C3-O4-C5-C6 -168°; O4-C5-C6-C7 121°; C6-C7-C8-O9 -130°                                 0.120
4          C1-C2-C3-O4 -5°; C2-C3-O4-C5 -85°; C3-O4-C5-C6 175°; O4-C5-C6-C7 -146°; C6-C7-C8-O9 -54°                                  0.138
5          C1-C2-C3-O4 2°; C2-C3-O4-C5 -159°; C3-O4-C5-C6 -174°; O4-C5-C6-C7 117°; C6-C7-C8-O9 121°                                  0.152

### C#C/C=C/N(C)CC(F)(F)F

conformer  shape                                                 relative energy (eV)
1          C3-C4-N5-C6 -4°; C4-N5-C7-C8 83°; N5-C7-C8-F9 -180°   0.000
2          C3-C4-N5-C6 165°; C4-N5-C7-C8 91°; N5-C7-C8-F9 -60°   0.070
3          C3-C4-N5-C6 -149°; C4-N5-C7-C8 165°; N5-C7-C8-F9 74°  0.127